**Enthalpies of isomers of C8H17NO, calculated (gas phase, 298.15 K, ±0.2 kcal/mol)**

isomer: relative enthalpy (kcal/mol)
CCO[C@@H]1CCC[C@@H]1CN: 0.0
CCO[C@@H]1CCC[C@H]1CN: 0.3